## (MgO2H2)3 clusters (from a machine-learned potential, ±0.5 kcal/mol), calculated

isomer  shape    neighbours per atom  relative energy (kcal/mol)
A       long     2.1                  0
B       compact  2.4                  6
C       compact  2.3                  14
D       compact  2.1                  15

Isomer A (Å):
H -5.132 1.775 1.144
H 5.472 -0.304 -1.034
H 1.097 -1.943 -0.059
O -1.059 0.976 1.399
O 1.262 -1.013 -0.175
Mg -2.678 1.168 0.385
H -0.884 1.066 2.330
H 1.945 2.402 -0.627
O -4.409 1.554 0.572
Mg 2.886 -0.073 -0.570
O -1.548 0.738 -1.103
Mg 0.101 0.541 -0.099
O 4.581 -0.560 -0.840
H -1.751 0.650 -2.029
O 1.757 1.478 -0.502

Neighbours:
H: 6 with 1 O
Mg: 2 with 3 O, 1 with 4 O
O: 4 with 1 H and 2 Mg, 2 with 1 H and 1 Mg

Isomer B (Å):
15
Mg3H6O6
H       0.542      1.375      1.533
H       0.483     -1.106     -3.184
Mg      0.188      0.461     -0.993
O       0.155     -0.384     -2.661
O       0.175      1.339      0.658
O      -0.023      2.282     -1.942
H       0.667      2.865     -2.250
O      -1.822      0.893     -1.202
H      -2.515      4.722      0.389
Mg     -1.164      1.063     -3.145
Mg     -1.141      2.578     -0.238
O      -1.960      1.243     -4.743
H      -2.585      1.759     -5.236
O      -1.904      4.010      0.529
H      -2.562      0.361     -0.920

Neighbours:
H: 6 with 1 O
Mg: 3 with 4 O
O: 2 with 1 H and 2 Mg, 2 with 1 H and 3 Mg, 2 with 1 H and 1 Mg

Isomer C (Å):
15
Mg3H6O6
H      -2.510      3.593      0.446
H       4.571      1.662     -0.947
H       2.089     -2.252     -0.725
O      -1.295     -0.444      1.535
O       1.686     -1.480     -0.338
Mg     -1.338      1.239      0.413
H      -2.025     -0.817      2.018
H       0.939      1.181      1.503
O      -2.083      2.826      0.804
Mg      2.426      0.312     -0.304
O      -1.128     -0.018     -1.106
Mg     -0.079     -0.979      0.177
O       4.030      0.893     -0.820
H      -1.166      0.104     -2.048
O       0.795      0.900      0.597

Neighbours:
H: 6 with 1 O
Mg: 2 with 4 O, 1 with 3 O
O: 3 with 1 H and 2 Mg, 2 with 1 H and 1 Mg, 1 with 1 H and 3 Mg

* * *

## LiBH4 clusters (from a machine-learned potential, ±0.05 eV)

| isomer | shape | neighbours per atom | relative energy (eV) |
| --- | --- | --- | --- |
| A | compact | 2.3 | 0.0 |
| B | flat | 1.7 | 2.7 |

Isomer A (Å):
6
BLiH4
H       0.586     -0.645     -1.044
B      -0.235     -1.576     -1.031
H      -0.232     -2.004      0.134
Li     -0.606     -0.225      0.270
H      -0.004     -2.417     -1.841
H      -1.344     -1.041     -1.184

Neighbours:
B: 1 with 4 H
H: 3 with 1 B and 1 Li, 1 with 1 B
Li: 1 with 3 H

Isomer B (Å):
6
BLiH4
H       0.129     -1.526      1.428
B      -0.237     -1.334      0.324
H       0.397     -1.757     -0.593
Li     -0.931     -0.832     -2.036
H      -1.242     -0.722      0.125
H      -1.200     -0.087     -3.430

Neighbours:
B: 1 with 3 H and 1 Li
H: 3 with 1 B, 1 with 1 Li
Li: 1 with 1 B and 1 H